# Heats of reaction, computed (isolated molecules, 298.15 K, ±0.5 kcal/mol)

reaction: type, heat of reaction (kcal/mol)
N#CC=CC1CO1 + O = NC(=O)C=CC1CO1: addition of water to the C≡N bond, -18.1
N#CC=CC1CO1 + [H][H] = N#CCCC1CO1: hydrogenation of the C=C bond, -28.9
N#CC=CC1CO1 + Cl = N#CC(Cl)CC1CO1: addition of hydrogen chloride to the C=C bond, -8.5
N#CC=CC1CO1 + Br = N#CC(Br)CC1CO1: addition of hydrogen bromide to the C=C bond, -10.9
CCNC(=O)NC1CC1 + ClCl = CCNC(=O)NC1(Cl)CC1 + Cl: chlorination of a saturated carbon, -30.8
CCNC(=O)NC1CC1 + ClCl = CC(Cl)NC(=O)NC1CC1 + Cl: chlorination of a saturated carbon, -33.0
CCNC(=O)NC1CC1 + [H][H] = CCNC(=O)NC(C)C: opening of the three-membered ring with hydrogen, -38.5
CCNC(=O)NC1CC1 + C = CC + CNC(=O)NC1CC1: exchange of groups with methane, 4.8